Enthalpies of isomers, calculated (gas phase, 298.15 K)

**C3H2F3N3O2 (±0.5 kcal/mol)**

isomer: relative enthalpy (kcal/mol)
Nc1nnoc1OC(F)(F)F: 0.0
FC(F)(F)COc1nnno1: 7.5
ONc1onnc1C(F)(F)F: 32.0

**C7H12O4S (±0.5 kcal/mol)**

COC(=O)[C@@H](CCS)CC(=O)O: 0.0
CSCOC(=O)OCCC(C)=O: 16.0
C=C(C)CC(=O)[C@@H](O)S(C)(=O)=O: 39.9

**C10H16F3NO2S (±0.3 kcal/mol)**

CC(=O)N[C@@]1(C)CSCCC[C@H]1OC(F)(F)F: 0.0
CC(=O)N[C@@]1(C)CSCCC[C@@H]1OC(F)(F)F: 0.1

**C7H6S2 (±0.4 kcal/mol)**

C#Cc1ccc(SC)s1: 0.0
C#CCc1ccc(S)s1: 1.9

**C10H13N3O4S (±0.3 kcal/mol)**

C[S@@](=O)[C@H](N)C(=O)NCc1ccc([N+](=O)[O-])cc1: 0.0
C[S@@](=O)[C@@H](N)C(=O)NCc1ccc([N+](=O)[O-])cc1: 0.7

**C5H10OS2 (±0.4 kcal/mol)**

OCC[C@@H]1CSCS1: 0.0
COC[C@@H]1CSCS1: 9.6
C[S@@](=O)[C@H]1CC[C@@H]1S: 27.6
C=C[C@@H](SC)[S@@](C)=O: 28.9
CS[C@@H]1C[C@H]1[S@](C)=O: 33.4

**C12H13NO (±0.2 kcal/mol)**

N#C[C@@H]1CCC[C@@H](c2ccccc2)O1: 0.0
N#C[C@@H]1CCC[C@H](c2ccccc2)O1: 0.9

**C11H19NO2S (±0.2 kcal/mol)**

O=[N+]([O-])[C@@H]1CCCC[C@@H]2CCSC[C@H]2C1: 0.0
O=[N+]([O-])[C@@H]1CCCC[C@H]2CCSC[C@H]2C1: 0.2
O=[N+]([O-])[C@@H]1CCCC[C@@H]2CCSC[C@@H]2C1: 0.2
O=[N+]([O-])[C@@H]1CCCC[C@H]2CCSC[C@@H]2C1: 0.5